A relaxed molecule, computed positions (bohr). Atoms in the order of the SMILES, hydrogens last

18
C6H9ClS2
C 0.223 -4.127 2.360
C -0.538 -3.533 0.297
C -1.431 -2.745 -2.192
C -3.712 -0.985 -2.093
S -3.262 1.874 -0.255
S -0.261 3.565 -1.957
C 2.436 2.400 -0.173
C 2.344 3.275 2.540
Cl 5.031 2.095 4.219
H 0.908 -4.652 4.172
H -1.929 -4.406 -3.306
H 0.099 -1.795 -3.199
H -5.309 -1.909 -1.172
H -4.270 -0.461 -4.001
H 4.080 3.185 -1.140
H 2.526 0.351 -0.263
H 2.389 5.322 2.675
H 0.677 2.547 3.489

SMILES: C#CCCSSCCCl